Heats of reaction (calculated, isolated molecules, 298.15 K, ±3 kJ/mol)

reaction: type; reaction enthalpy (kJ/mol); Gibbs energy of reaction (kJ/mol)
CC(=O)c1coc(CO)n1 + water, O -> CC(O)(O)c1coc(CO)n1: hydration of the carbonyl group; -10.0; 39.5
CC(=O)c1coc(CO)n1 + chlorine, ClCl -> CC(=O)c1nc(CO)oc1Cl + hydrogen chloride, Cl: chlorination of the aromatic ring; -101.5; -99.6
CC(=O)c1coc(CO)n1 + hydroxylamine, NO -> CC(=NO)c1coc(CO)n1 + water, O: oxime formation; -51.0; -41.5
CC(=O)c1coc(CO)n1 + hydrogen, [H][H] -> CC(O)c1coc(CO)n1: hydrogenation of the C=O bond; -53.5; -16.0